Computed conformers of CCc1nnncc1C(=O)CC1(C(F)F)Cc2ccccc2C1 (gas phase, atoms numbered as in the SMILES, hydrogens last, from a machine-learned potential, ±0.004 eV)

conformer: shape | ΔE (eV)
1: C1-C2-C3-N4 -88°; C7-C8-C9-O10 151°; C8-C9-C11-C12 -85°; C9-C11-C12-C13 -172°; C11-C12-C13-F14 -62° | 0.000
2: C1-C2-C3-N4 73°; C7-C8-C9-O10 45°; C8-C9-C11-C12 87°; C9-C11-C12-C13 170°; C11-C12-C13-F14 61° | 0.057
3: C1-C2-C3-N4 84°; C7-C8-C9-O10 -144°; C8-C9-C11-C12 107°; C9-C11-C12-C13 -65°; C11-C12-C13-F14 64° | 0.094
4: C1-C2-C3-N4 17°; C7-C8-C9-O10 146°; C8-C9-C11-C12 124°; C9-C11-C12-C13 73°; C11-C12-C13-F14 177° | 0.115
5: C1-C2-C3-N4 100°; C7-C8-C9-O10 173°; C8-C9-C11-C12 -177°; C9-C11-C12-C13 179°; C11-C12-C13-F14 58° | 0.123